One bond to hydrogen stretched or pressed: computed positions (nm) and forces (kJ/mol/nm, ±9); atoms in the order of the SMILES, hydrogens last

molecule,bond,relaxed length (nm),length (nm),"force on H, away from its neighbour (kJ/mol/nm)",energy above the relaxed shape (kJ/mol)
C#CC(=N)C[Si](C)(C)C,C5–H12,0.1091,0.1418,-4301,95.3
OOC/C=C/C(F)(F)F,C3–H11,0.1090,0.0959,6130,35.2

## C#CC(=N)C[Si](C)(C)C

Positions:
C1 0.1780 0.1575 -0.2707
C2 0.0767 0.1525 -0.2051
C3 -0.0443 0.1466 -0.1262
N4 -0.1610 0.1500 -0.1794
C5 -0.0280 0.1318 0.0213
Si6 -0.0112 -0.0489 0.0759
C7 0.0119 -0.0489 0.2612
C8 0.1365 -0.1271 -0.0071
C9 -0.1672 -0.1393 0.0293
H10 0.2664 0.1621 -0.3293
H11 -0.1531 0.1574 -0.2806
H12 -0.1436 0.1846 0.0843
H13 0.0595 0.1872 0.0556
H14 0.1026 0.0043 0.2900
H15 0.0198 -0.1510 0.2990
H16 -0.0724 -0.0014 0.3115
H17 0.1256 -0.1275 -0.1156
H18 0.2284 -0.0732 0.0167
H19 0.1488 -0.2303 0.0259
H20 -0.1831 -0.1363 -0.0786
H21 -0.1623 -0.2439 0.0600
H22 -0.2545 -0.0941 0.0764

Forces:
C1 -11 4 8
C2 10 -15 89
C3 -324 135 117
N4 12 20 -65
C5 -2865 1260 1577
Si6 -249 69 146
C7 23 -7 -11
C8 36 49 -20
C9 27 -22 -30
H10 8 -1 -8
H11 12 -28 -11
H12 3509 -1592 -1910
H13 -172 140 112
H14 -6 -4 1
H15 10 -6 6
H16 -3 5 -16
H17 0 -6 -6
H18 -4 -8 -7
H19 -17 2 13
H20 -6 0 8
H21 0 -8 -4
H22 6 10 12

## OOC/C=C/C(F)(F)F

Positions:
O1 0.1698 -0.0089 -0.2089
O2 0.0839 -0.1254 -0.2042
C3 0.0557 -0.1483 -0.0670
C4 -0.0384 -0.0464 -0.0114
C5 -0.0061 0.0339 0.0894
C6 -0.0993 0.1356 0.1457
F7 -0.0472 0.2587 0.1367
F8 -0.1228 0.1129 0.2756
F9 -0.2175 0.1379 0.0837
H10 0.1083 0.0578 -0.2416
H11 0.1376 -0.1513 -0.0172
H12 0.0099 -0.2473 -0.0669
H13 -0.1359 -0.0390 -0.0578
H14 0.0909 0.0301 0.1370

Forces:
O1 4 -10 31
O2 -41 14 -170
C3 -5020 152 -2939
C4 -147 -10 -62
C5 35 -27 -9
C6 -29 21 -1
F7 3 -2 3
F8 4 1 -5
F9 16 -7 4
H10 2 -2 0
H11 5253 -176 3154
H12 -79 19 -36
H13 -5 17 17
H14 3 10 17